Reaction energies, computed (gas phase, 298.15 K, ±0.6 kcal/mol)

reaction: reaction enthalpy (kcal/mol)
CSc1ccnc(F)c1 + ClCl (chlorine) -> CSc1cc(F)nc(Cl)c1 + Cl (hydrogen chloride): -29.6
CSc1ccnc(F)c1 + O[N+](=O)[O-] (nitric acid) -> CSc1ccnc(F)c1[N+](=O)[O-] + O (water): -17.4
CSc1ccnc(F)c1 + O[N+](=O)[O-] (nitric acid) -> CSc1cc(F)ncc1[N+](=O)[O-] + O (water): -20.3
CSc1ccnc(F)c1 + ClCl (chlorine) -> CSc1cc(F)ncc1Cl + Cl (hydrogen chloride): -24.3
CSc1ccnc(F)c1 + OO (hydrogen peroxide) -> CS(=O)c1ccnc(F)c1 + O (water): -47.7
CSc1ccnc(F)c1 + ClCl (chlorine) -> Fc1cc(SCCl)ccn1 + Cl (hydrogen chloride): -23.5
CSCBr + ClCl (chlorine) -> ClCSCBr + Cl (hydrogen chloride): -27.0
CSCBr + N (ammonia) -> CSCN + Br (hydrogen bromide): 3.2
CSCBr + Cl (hydrogen chloride) -> CSCCl + Br (hydrogen bromide): 2.5
CSCBr + ClCl (chlorine) -> CSC(Cl)Br + Cl (hydrogen chloride): -24.6
CSCBr + OO (hydrogen peroxide) -> CS(=O)CBr + O (water): -50.2